Enthalpies of homolysis of FCCCCCBr (calculated, isolated molecules, 298.15 K, ±1.8 kJ/mol)

bond: radicals formed; enthalpy of homolysis (kJ/mol)
C-F: [F] + [CH2]CCCCBr; 474
C-H: FC[CH]CCCBr + [H]; 418
C-H: F[CH]CCCCBr + [H]; 416
C-H: FCC[CH]CCBr + [H]; 415
C-H: FCCCC[CH]Br + [H]; 412
C-H: FCCC[CH]CBr + [H]; 401
C-C: [CH2]F + [CH2]CCCBr; 384
C-C: [CH2]CF + [CH2]CCBr; 378
C-C: [CH2]CCCF + [CH2]Br; 376
C-C: [CH2]CCF + [CH2]CBr; 366
C-Br: [CH2]CCCCF + [Br]; 299